Calculated positions (Å), relaxed positions (Å), forces (eV/Å, ±0.009) and work on the way back, half of force times distance (eV), distorted molecules. Atoms in the order of the SMILES, hydrogens last

## C#C[C@@](O)(C#N)COC

atom  x (Å)   y (Å)   z (Å)   x0 (Å)  y0 (Å)  z0 (Å)  Fx (eV/Å)  Fy (eV/Å)  Fz (eV/Å)  work (eV)
C1    -2.807  0.559   -1.621  -2.863  0.565   -1.612  -5.784     2.724      -1.841     0.162
C2    -1.842  0.032   -1.272  -1.798  0.100   -1.304  4.757      -2.144     0.669      0.021
C3    -0.520  -0.464  -0.995  -0.490  -0.417  -0.893  -0.273     0.482      3.761      0.199
O4    -0.603  -1.834  -0.696  -0.594  -1.801  -0.662  0.585      -0.234     0.021      -0.001
C5    0.484   -0.165  -1.969  0.504   -0.147  -1.968  -0.230     -0.073     -0.603     -0.003
N6    1.278   0.040   -2.770  1.290   0.071   -2.787  0.854      0.276      -0.689     0.015
C7    -0.052  0.301   0.404   -0.037  0.294   0.385   -0.099     -1.422     -2.410     0.027
O8    1.144   -0.405  0.715   1.138   -0.355  0.792   -0.205     2.183      2.705      0.159
C9    1.725   0.264   2.005   1.676   0.206   1.973   -3.361     -2.611     -2.118     0.192
H10   -3.752  0.962   -1.945  -3.806  0.961   -1.897  0.569      -0.146     0.242      -0.009
H11   0.216   -2.031  -0.206  0.202   -2.046  -0.175  -0.351     -0.030     -0.181     0.000
H12   0.153   1.348   0.139   0.136   1.355   0.185   -0.178     -0.162     0.356      0.009
H13   -0.915  0.161   1.089   -0.830  0.185   1.131   0.799      0.110      -0.044     0.034
H14   1.945   1.245   1.809   1.948   1.253   1.815   0.554      2.337      -0.609     0.008
H15   2.541   -0.330  2.142   2.565   -0.365  2.221   2.263      -1.251     0.800      0.081
H16   0.983   0.165   2.797   0.960   0.142   2.796   0.102      -0.040     -0.059     -0.001

Sum of the work: 0.894 eV. Energy above the relaxed shape: 0.951 eV

## NC(=O)[C@@H]1C(=O)NC(=O)[C@@H]1CF

atom  x (Å)   y (Å)   z (Å)   x0 (Å)  y0 (Å)  z0 (Å)  Fx (eV/Å)  Fy (eV/Å)  Fz (eV/Å)  work (eV)
N1    2.195   0.282   1.452   2.195   0.282   1.452   -0.049     -0.024     -0.034     0.000
C2    1.227   -0.590  1.120   1.227   -0.590  1.120   0.028      0.011      0.064      0.000
O3    0.856   -1.506  1.831   0.856   -1.506  1.831   0.000      0.010      -0.032     0.000
C4    0.636   -0.434  -0.278  0.636   -0.434  -0.278  -0.022     0.051      -0.046     0.000
C5    0.789   0.913   -0.970  0.789   0.913   -0.970  0.232      -0.060     0.168      0.000
O6    1.724   1.679   -0.918  1.724   1.679   -0.918  -0.123     -0.039     -0.051     0.000
N7    -0.333  1.094   -1.745  -0.333  1.094   -1.745  -0.818     -0.328     -0.154     0.000
C8    -1.333  0.160   -1.528  -1.333  0.160   -1.528  -4.775     0.119      -2.754     0.000
O9    -2.499  0.132   -2.151  -2.393  0.134   -2.095  5.816      0.194      3.068      0.394
C10   -0.862  -0.759  -0.408  -0.862  -0.759  -0.408  -0.265     0.042      -0.249     0.000
C11   -1.684  -0.441  0.827   -1.684  -0.441  0.827   -0.080     0.033      0.046      0.000
F12   -1.388  0.863   1.220   -1.388  0.863   1.220   0.015      -0.023     -0.007     0.000
H13   2.436   1.038   0.833   2.436   1.038   0.833   0.015      0.008      0.008      0.000
H14   2.610   0.196   2.361   2.610   0.196   2.361   0.010      -0.001     0.006      0.000
H15   1.200   -1.135  -0.900  1.200   -1.135  -0.900  -0.002     -0.003     -0.009     0.000
H16   -0.451  1.890   -2.351  -0.451  1.890   -2.351  -0.021     0.011      -0.025     0.000
H17   -1.051  -1.794  -0.687  -1.051  -1.794  -0.687  -0.003     0.003      0.016      0.000
H18   -1.429  -1.103  1.647   -1.429  -1.103  1.647   0.017      -0.003     -0.004     0.000
H19   -2.745  -0.487  0.590   -2.745  -0.487  0.590   0.025      0.002      -0.012     0.000

Sum of the work: 0.394 eV. Energy above the relaxed shape: 0.453 eV

## CC(C)CC(=O)OCCC#N

atom  x (Å)   y (Å)   z (Å)   x0 (Å)  y0 (Å)  z0 (Å)  Fx (eV/Å)  Fy (eV/Å)  Fz (eV/Å)  work (eV)
C1    2.007   1.003   -2.398  2.007   1.003   -2.398  -0.022     0.014      -0.033     0.000
C2    1.240   0.883   -1.089  1.240   0.883   -1.089  -0.025     0.006      0.005      0.000
C3    1.806   -0.240  -0.230  1.806   -0.240  -0.230  0.002      0.024      0.027      0.000
C4    -0.247  0.657   -1.379  -0.247  0.657   -1.379  0.018      -0.014     -0.006     0.000
C5    -1.051  0.652   -0.112  -1.051  0.652   -0.112  -0.029     -0.012     -0.008     0.000
O6    -1.137  1.578   0.656   -1.137  1.578   0.656   0.004      -0.010     0.002      0.000
O7    -1.665  -0.533  0.096   -1.665  -0.533  0.096   -0.057     0.019      -0.127     0.000
C8    -2.420  -0.625  1.305   -2.420  -0.625  1.305   0.693      0.531      0.394      0.000
C9    -1.461  -0.752  2.523   -1.513  -0.821  2.514   -3.449     -4.583     -0.354     0.249
C10   -0.689  -2.022  2.390   -0.689  -2.022  2.390   0.091      0.947      0.115      0.000
N11   -0.038  -2.971  2.280   -0.038  -2.971  2.280   -0.116     -0.072     -0.010     0.000
H12   3.063   1.189   -2.212  3.063   1.189   -2.212  0.014      0.002      0.000      0.000
H13   1.621   1.817   -3.013  1.621   1.817   -3.013  0.009      -0.020     0.019      0.000
H14   1.927   0.078   -2.974  1.927   0.078   -2.974  0.002      0.007      0.006      0.000
H15   1.325   1.824   -0.541  1.325   1.824   -0.541  0.003      -0.007     -0.004     0.000
H16   1.299   -0.314  0.733   1.299   -0.314  0.733   0.004      -0.001     -0.016     0.000
H17   1.701   -1.201  -0.734  1.701   -1.201  -0.734  -0.006     -0.025     -0.009     0.000
H18   2.865   -0.077  -0.033  2.865   -0.077  -0.033  0.006      0.001      0.004      0.000
H19   -0.627  1.469   -2.000  -0.627  1.469   -2.000  -0.002     0.003      -0.001     0.000
H20   -0.392  -0.284  -1.908  -0.392  -0.284  -1.908  0.004      0.006      0.002      0.000
H21   -3.072  -1.482  1.165   -3.072  -1.482  1.165   0.154      -0.070     0.222      0.000
H22   -3.008  0.279   1.442   -3.008  0.279   1.442   -0.067     0.019      -0.073     0.000
H23   -2.126  -0.905  3.411   -2.126  -0.905  3.411   0.659      0.412      -0.515     0.000
H24   -0.866  0.047   2.630   -0.866  0.047   2.630   2.109      2.824      0.359      0.000

Sum of the work: 0.249 eV. Energy above the relaxed shape: 0.234 eV

## NC[C@@H](CO)C[SiH3]

atom  x (Å)   y (Å)   z (Å)   x0 (Å)  y0 (Å)  z0 (Å)  Fx (eV/Å)  Fy (eV/Å)  Fz (eV/Å)  work (eV)
N1    1.452   0.640   1.511   1.245   0.583   1.357   -7.461     -5.036     -25.974    2.916
C2    -0.241  0.406   1.179   -0.216  0.510   1.221   1.129      2.737      2.135      0.201
C3    -0.581  0.228   -0.454  -0.640  0.459   -0.247  -7.372     15.481     11.755     3.222
C4    -0.283  1.830   -0.834  -0.278  1.757   -0.969  2.613      -5.832     -9.868     0.885
O5    1.133   1.995   -1.267  1.114   1.945   -1.122  0.295      -0.721     6.098      0.457
C6    -0.027  -0.743  -1.050  -0.078  -0.761  -0.989  -6.979     -9.142     -7.213     0.040
Si7   -0.249  -2.371  -0.338  -0.400  -2.423  -0.192  -2.598     -4.588     2.619      0.507
H8    1.541   -0.376  1.049   1.658   -0.317  1.144   1.398      2.802      2.194      0.269
H9    1.596   0.680   2.279   1.495   0.791   2.314   3.777      0.363      22.099     0.216
H10   -0.725  -0.403  1.755   -0.645  -0.342  1.761   0.825      -0.086     -0.061     0.030
H11   -0.582  1.412   1.782   -0.632  1.413   1.671   0.037      -2.241     -2.315     0.126
H12   -1.705  0.478   -0.236  -1.732  0.391   -0.248  1.234      -1.773     -1.161     0.067
H13   -0.783  2.597   -0.411  -0.726  2.599   -0.427  -1.238     2.169      2.042      -0.049
H14   -0.529  1.785   -2.089  -0.704  1.748   -1.973  -1.070     0.470      3.218      0.272
H15   1.521   1.749   -0.299  1.506   1.725   -0.265  -0.029     0.949      -3.060     -0.063
H16   -0.531  -0.765  -2.054  -0.506  -0.788  -1.995  1.546      -0.307     0.061      0.025
H17   0.841   -0.553  -0.942  0.997   -0.637  -1.140  11.865     1.898      -0.601     0.905
H18   0.410   -2.687  1.068   0.387   -2.575  1.054   -0.191     0.713      -1.440     0.052
H19   0.003   -3.629  -1.173  -0.015  -3.512  -1.109  0.349      1.106      0.113      0.065
H20   -1.816  -2.778  0.078   -1.830  -2.568  0.153   1.870      1.039      -0.640     0.072

Sum of the work: 10.216 eV. Energy above the relaxed shape: 9.784 eV

## CSCC(=O)O/N=C\c1ccc(N)cc1

atom  x (Å)   y (Å)   z (Å)   x0 (Å)  y0 (Å)  z0 (Å)  Fx (eV/Å)  Fy (eV/Å)  Fz (eV/Å)  work (eV)
C1    4.666   -1.752  0.178   4.666   -1.752  0.178   0.019      0.018      0.010      0.000
S2    3.334   -2.175  1.315   3.334   -2.175  1.315   -0.009     0.004      -0.005     0.000
C3    2.232   -3.027  0.161   2.232   -3.027  0.161   -0.012     -0.015     -0.006     0.000
C4    1.674   -2.041  -0.825  1.674   -2.041  -0.825  0.035      -0.012     -0.007     0.000
O5    2.140   -1.849  -1.915  2.140   -1.849  -1.915  -0.013     0.001      0.011      0.000
O6    0.614   -1.266  -0.454  0.614   -1.266  -0.454  -0.022     0.012      0.009      0.000
N7    0.093   -1.577  0.822   0.093   -1.577  0.822   -0.019     0.026      -0.003     0.000
C8    -0.839  -0.762  1.160   -0.839  -0.762  1.160   0.032      -0.048     -0.006     0.000
C9    -1.452  0.398   0.523   -1.452  0.398   0.523   0.022      0.050      -0.086     0.000
C10   -1.129  0.929   -0.736  -1.129  0.929   -0.736  -0.054     -0.087     0.123      0.000
C11   -1.795  2.040   -1.221  -1.795  2.040   -1.221  -0.308     0.493      -0.239     0.000
C12   -2.800  2.667   -0.476  -2.800  2.667   -0.476  -1.330     1.339      0.535      0.000
N13   -3.550  3.817   -0.916  -3.496  3.746   -0.997  6.333      -6.095     -7.669     0.698
C14   -3.130  2.142   0.776   -3.130  2.142   0.776   0.139      -0.230     0.041      0.000
C15   -2.464  1.031   1.258   -2.464  1.031   1.258   -0.060     0.006      0.066      0.000
H16   5.119   -2.650  -0.238  5.119   -2.650  -0.238  -0.001     -0.004     0.000      0.000
H17   4.309   -1.113  -0.626  4.309   -1.113  -0.626  -0.004     -0.006     0.000      0.000
H18   5.408   -1.214  0.764   5.408   -1.214  0.764   -0.004     -0.005     -0.006     0.000
H19   1.456   -3.487  0.762   1.456   -3.487  0.762   0.006      -0.004     -0.002     0.000
H20   2.789   -3.775  -0.398  2.789   -3.775  -0.398  -0.002     0.012      0.005      0.000
H21   -1.236  -1.020  2.136   -1.236  -1.020  2.136   0.002      0.002      0.007      0.000
H22   -0.361  0.474   -1.336  -0.361  0.474   -1.336  0.006      0.007      -0.010     0.000
H23   -1.535  2.433   -2.196  -1.535  2.433   -2.196  0.026      -0.006     -0.003     0.000
H24   -3.945  4.338   -0.321  -3.945  4.338   -0.321  -3.370     4.859      5.617      0.000
H25   -3.016  4.266   -1.710  -3.016  4.266   -1.710  -1.433     -0.304     1.625      0.000
H26   -3.911  2.606   1.364   -3.911  2.606   1.364   0.012      -0.006     0.000      0.000
H27   -2.731  0.640   2.231   -2.731  0.640   2.231   0.006      -0.005     -0.005     0.000

Sum of the work: 0.698 eV. Energy above the relaxed shape: 0.636 eV